Enthalpies of homolysis, calculated (isolated molecules, 298.15 K, from a machine-learned potential, ±0.4 kcal/mol)

**NC1CC(Br)CO1**

bond: radicals formed | enthalpy of homolysis (kcal/mol)
C-Br: NC1C[CH]CO1 + bromine atom ([Br]) | 68.9
C-H: NC1CC(Br)[CH]O1 + hydrogen atom ([H]) | 86.4
C-N: amino radical ([NH2]) + BrC1C[CH]OC1 | 88.6
C-H: N[C]1CC(Br)CO1 + hydrogen atom ([H]) | 94.6
C-H: NC1[CH]C(Br)CO1 + hydrogen atom ([H]) | 97.0
C-H: NC1C[C](Br)CO1 + hydrogen atom ([H]) | 97.2
N-H: [NH]C1CC(Br)CO1 + hydrogen atom ([H]) | 102.8

**NC1CC(C(=O)O)CO1**

C-N: amino radical ([NH2]) + O=C(O)C1C[CH]OC1 | 88.4
C-C: NC1C[CH]CO1 + O=[C]O | 90.2
C-H: NC1C[C](C(=O)O)CO1 + hydrogen atom ([H]) | 90.3
C-H: NC1CC(C(=O)O)[CH]O1 + hydrogen atom ([H]) | 92.6
C-H: N[C]1CC(C(=O)O)CO1 + hydrogen atom ([H]) | 94.7
C-H: NC1[CH]C(C(=O)O)CO1 + hydrogen atom ([H]) | 100.1
N-H: [NH]C1CC(C(=O)O)CO1 + hydrogen atom ([H]) | 102.6
C-O: NC1CC([C]=O)CO1 + hydroxyl radical ([OH]) | 109.6
O-H: NC1CC(C([O])=O)CO1 + hydrogen atom ([H]) | 109.8

**NC1CC(C=O)CO1**

C-C: NC1C[CH]CO1 + formyl radical ([CH]=O) | 81.9
C-H: NC1C[C](C=O)CO1 + hydrogen atom ([H]) | 88.2
C-N: amino radical ([NH2]) + O=CC1C[CH]OC1 | 89.1
C-H: NC1CC([C]=O)CO1 + hydrogen atom ([H]) | 90.5
C-H: NC1CC(C=O)[CH]O1 + hydrogen atom ([H]) | 92.9
C-H: N[C]1CC(C=O)CO1 + hydrogen atom ([H]) | 94.8
C-H: NC1[CH]C(C=O)CO1 + hydrogen atom ([H]) | 101.4
N-H: [NH]C1CC(C=O)CO1 + hydrogen atom ([H]) | 103.6

**NC1CC(Cc2ccccc2)CO1**

C-C: NC1C[CH]CO1 + benzyl radical ([CH2]c1ccccc1) | 75.8
C-N: amino radical ([NH2]) + [CH]1CC(Cc2ccccc2)CO1 | 87.6
C-H: NC1CC([CH]c2ccccc2)CO1 + hydrogen atom ([H]) | 88.2
C-H: NC1CC(Cc2ccccc2)[CH]O1 + hydrogen atom ([H]) | 93.2
C-H: N[C]1CC(Cc2ccccc2)CO1 + hydrogen atom ([H]) | 93.8
C-H: NC1C[C](Cc2ccccc2)CO1 + hydrogen atom ([H]) | 96.6
C-H: NC1[CH]C(Cc2ccccc2)CO1 + hydrogen atom ([H]) | 98.8
N-H: [NH]C1CC(Cc2ccccc2)CO1 + hydrogen atom ([H]) | 102.4
C-C: [CH2]C1COC(N)C1 + phenyl radical ([c]1ccccc1) | 102.8
C-H: NC1CC(Cc2c[c]ccc2)CO1 + hydrogen atom ([H]) | 112.5
C-H: NC1CC(Cc2[c]cccc2)CO1 + hydrogen atom ([H]) | 112.5
C-H: NC1CC(Cc2cc[c]cc2)CO1 + hydrogen atom ([H]) | 112.9

**NC1CC(O)CO1**

C-N: amino radical ([NH2]) + OC1C[CH]OC1 | 88.3
C-H: NC1CC(O)[CH]O1 + hydrogen atom ([H]) | 93.4
C-H: N[C]1CC(O)CO1 + hydrogen atom ([H]) | 94.1
C-O: NC1C[CH]CO1 + hydroxyl radical ([OH]) | 95.1
C-H: NC1C[C](O)CO1 + hydrogen atom ([H]) | 97.0
C-H: NC1[CH]C(O)CO1 + hydrogen atom ([H]) | 101.5
N-H: [NH]C1CC(O)CO1 + hydrogen atom ([H]) | 103.3
O-H: NC1CC([O])CO1 + hydrogen atom ([H]) | 105.8

**NC1CC(S)CO1**

C-S: NC1C[CH]CO1 + sulfanyl radical ([SH]) | 72.6
S-H: NC1CC([S])CO1 + hydrogen atom ([H]) | 87.6
C-N: amino radical ([NH2]) + SC1C[CH]OC1 | 87.6
C-H: NC1CC(S)[CH]O1 + hydrogen atom ([H]) | 91.8
C-H: NC1C[C](S)CO1 + hydrogen atom ([H]) | 92.5
C-H: N[C]1CC(S)CO1 + hydrogen atom ([H]) | 93.8
C-H: NC1[CH]C(S)CO1 + hydrogen atom ([H]) | 97.8
N-H: [NH]C1CC(S)CO1 + hydrogen atom ([H]) | 102.6

**NC1CC([N+](=O)[O-])CO1**

C-N: NC1C[CH]CO1 + O=[N+][O-] | 60.1
C-N: amino radical ([NH2]) + O=[N+]([O-])C1C[CH]OC1 | 89.1
C-H: NC1CC([N+](=O)[O-])[CH]O1 + hydrogen atom ([H]) | 91.0
C-H: NC1C[C]([N+](=O)[O-])CO1 + hydrogen atom ([H]) | 94.5
C-H: N[C]1CC([N+](=O)[O-])CO1 + hydrogen atom ([H]) | 95.1
C-H: NC1[CH]C([N+](=O)[O-])CO1 + hydrogen atom ([H]) | 99.2
N-H: [NH]C1CC([N+](=O)[O-])CO1 + hydrogen atom ([H]) | 103.3

**NC1CCOC1**

C-N: amino radical ([NH2]) + [CH]1CCOC1 | 84.7
C-H: N[C]1CCOC1 + hydrogen atom ([H]) | 92.1
C-H: NC1C[CH]OC1 + hydrogen atom ([H]) | 93.2
C-H: NC1[CH]OCC1 + hydrogen atom ([H]) | 93.5
C-H: NC1[CH]COC1 + hydrogen atom ([H]) | 98.1
N-H: [NH]C1CCOC1 + hydrogen atom ([H]) | 99.8